## Reaction enthalpies from bond strengths (calculated, isolated molecules, 298.15 K, bond dissociation enthalpies in kJ/mol, machine-learned potential, ±2 kJ/mol)

CC(N)C(=O)NCCN + [H][H] → NCCNC=O + CCN; broken C-C in CC(N)C(=O)NCCN 342.0, H-H in [H][H] 435.4; formed C-H in NCCNC=O 393.9, C-H in CCN 383.8; ΔH 777.4 - 777.7 = -0.3 kJ/mol